Computed positions (Å), molecules relaxed and distorted. Atoms in the order of the SMILES, hydrogens last

**O=C(CCl)CCC(=O)C(F)(F)F**

7.062 eV higher:
atom,x (Å),y (Å),z (Å)
O1,1.788,0.204,0.534
C2,1.167,-0.582,0.999
C3,1.592,-2.018,1.196
Cl4,0.863,-2.784,2.336
C5,-0.399,-0.442,0.855
C6,-0.712,0.779,0.294
C7,-0.619,0.482,-1.250
O8,0.122,-0.444,-1.686
C9,-0.863,1.814,-2.007
F10,-0.148,2.837,-1.699
F11,-0.489,1.522,-3.385
F12,-2.292,2.152,-2.090
H13,1.551,-2.400,0.420
H14,2.693,-1.745,1.477
H15,-0.987,-1.444,0.765
H16,-0.701,-0.431,2.183
H17,-0.389,1.675,0.381
H18,-1.969,0.807,0.393

Relaxed:
atom,x (Å),y (Å),z (Å)
O1,1.800,0.317,0.762
C2,1.067,-0.612,1.008
C3,1.666,-1.974,1.291
Cl4,0.790,-2.862,2.560
C5,-0.438,-0.475,0.999
C6,-0.872,0.741,0.210
C7,-0.532,0.585,-1.247
O8,-0.048,-0.400,-1.738
C9,-0.859,1.801,-2.141
F10,-0.152,2.862,-1.747
F11,-0.599,1.565,-3.411
F12,-2.157,2.110,-2.025
H13,1.613,-2.568,0.381
H14,2.699,-1.854,1.599
H15,-0.876,-1.389,0.599
H16,-0.773,-0.401,2.035
H17,-0.383,1.646,0.575
H18,-1.947,0.908,0.291

**NCCO[SiH2]c1ccncc1**

1.865 eV higher:
atom,x (Å),y (Å),z (Å)
N1,0.661,2.687,-1.068
C2,-0.586,2.966,-0.476
C3,-1.257,1.699,0.088
O4,-1.403,0.785,-1.059
Si5,-1.468,-0.878,-0.814
C6,-0.047,-1.431,0.045
C7,1.167,-0.844,0.165
C8,2.258,-1.475,0.781
N9,2.231,-2.535,1.395
C10,0.977,-3.235,1.433
C11,-0.150,-2.726,0.838
H12,1.224,3.559,-1.287
H13,0.596,2.200,-1.809
H14,-1.289,3.459,-1.107
H15,-0.486,3.699,0.478
H16,-2.203,1.886,0.598
H17,-0.551,1.285,0.867
H18,-2.697,-1.209,-0.039
H19,-1.621,-1.372,-2.196
H20,1.394,0.102,-0.334
H21,3.224,-1.012,0.748
H22,0.959,-4.206,2.079
H23,-1.111,-3.191,0.797

Relaxed:
atom,x (Å),y (Å),z (Å)
N1,0.717,2.666,-1.012
C2,-0.583,2.972,-0.422
C3,-1.207,1.700,0.092
O4,-1.363,0.806,-1.007
Si5,-1.506,-0.813,-0.822
C6,-0.038,-1.509,0.096
C7,1.208,-0.876,0.092
C8,2.272,-1.463,0.770
N9,2.184,-2.616,1.436
C10,0.992,-3.219,1.444
C11,-0.131,-2.709,0.804
H12,1.187,3.516,-1.291
H13,0.571,2.125,-1.855
H14,-1.279,3.451,-1.119
H15,-0.435,3.648,0.421
H16,-2.184,1.904,0.536
H17,-0.557,1.256,0.851
H18,-2.720,-1.178,-0.058
H19,-1.592,-1.356,-2.186
H20,1.355,0.072,-0.410
H21,3.242,-0.982,0.780
H22,0.935,-4.150,1.993
H23,-1.067,-3.249,0.867

**COc1ccc(-c2ccc(F)[nH]2)cc1**

Relaxed:
atom,x (Å),y (Å),z (Å)
C1,0.026,-1.192,4.323
O2,-1.004,-0.993,3.376
C3,-0.626,-0.633,2.121
C4,-1.662,-0.438,1.207
C5,-1.378,-0.076,-0.097
C6,-0.058,0.116,-0.527
C7,0.244,0.499,-1.902
C8,1.332,0.241,-2.702
C9,1.112,0.843,-3.978
C10,-0.107,1.441,-3.888
F11,-0.791,2.150,-4.777
N12,-0.650,1.235,-2.660
C13,0.963,-0.076,0.401
C14,0.693,-0.456,1.713
H15,-0.467,-1.476,5.246
H16,0.702,-1.990,4.011
H17,0.597,-0.276,4.482
H18,-2.680,-0.589,1.536
H19,-2.196,0.029,-0.800
H20,2.182,-0.355,-2.419
H21,1.750,0.824,-4.843
H22,-1.485,1.676,-2.322
H23,1.988,0.088,0.100
H24,1.512,-0.592,2.401

2.203 eV higher:
atom,x (Å),y (Å),z (Å)
C1,0.049,-1.196,4.332
O2,-1.016,-1.036,3.316
C3,-0.592,-0.623,2.097
C4,-1.644,-0.412,1.174
C5,-1.411,-0.133,0.000
C6,-0.119,0.112,-0.569
C7,0.263,0.511,-1.889
C8,1.395,0.257,-2.644
C9,1.129,0.846,-3.926
C10,-0.148,1.455,-3.884
F11,-0.802,2.144,-4.818
N12,-0.674,1.185,-2.652
C13,0.824,-0.093,0.354
C14,0.652,-0.501,1.673
H15,-0.516,-1.495,5.296
H16,0.742,-2.026,3.999
H17,0.613,-0.189,4.494
H18,-2.679,-0.646,1.572
H19,-2.226,-0.058,-0.813
H20,2.160,-0.387,-2.378
H21,1.738,0.851,-4.914
H22,-1.519,1.675,-2.345
H23,2.006,0.114,0.062
H24,1.529,-0.694,2.383

**Nc1nc(=O)[nH]cc1C1CCC1**

3.817 eV higher:
atom,x (Å),y (Å),z (Å)
N1,-2.315,-0.299,0.717
C2,-1.603,0.881,0.401
N3,-2.045,1.941,0.177
C4,-1.478,3.149,-0.153
O5,-1.899,4.197,-0.390
N6,-0.082,2.899,-0.279
C7,0.583,1.631,-0.115
C8,-0.174,0.597,0.259
C9,0.597,-0.885,0.444
C10,1.916,-0.969,0.068
C11,1.604,-2.450,-0.343
C12,0.116,-1.970,-0.613
H13,-2.076,-1.194,0.597
H14,-3.424,-0.104,0.734
H15,0.431,3.687,-0.413
H16,1.602,1.636,-0.196
H17,0.216,-1.139,1.461
H18,2.254,-0.432,-0.825
H19,2.641,-0.852,0.957
H20,1.991,-2.964,-1.251
H21,1.771,-3.234,0.389
H22,-0.150,-1.561,-1.516
H23,-0.608,-2.489,-0.194

Relaxed:
atom,x (Å),y (Å),z (Å)
N1,-2.353,-0.265,0.728
C2,-1.574,0.785,0.362
N3,-2.175,1.937,0.201
C4,-1.441,3.054,-0.114
O5,-1.904,4.163,-0.278
N6,-0.057,2.865,-0.256
C7,0.558,1.668,-0.097
C8,-0.154,0.561,0.216
C9,0.465,-0.779,0.434
C10,1.950,-1.003,0.073
C11,1.583,-2.438,-0.356
C12,0.124,-1.966,-0.515
H13,-2.017,-1.200,0.604
H14,-3.345,-0.108,0.691
H15,0.466,3.692,-0.488
H16,1.631,1.658,-0.224
H17,0.298,-1.103,1.465
H18,2.229,-0.410,-0.799
H19,2.691,-0.864,0.857
H20,2.081,-2.849,-1.229
H21,1.681,-3.136,0.473
H22,-0.072,-1.602,-1.523
H23,-0.664,-2.661,-0.223

**CSC/C(=N\O)OC(F)(F)F**

Relaxed:
atom,x (Å),y (Å),z (Å)
C1,1.764,-1.330,1.092
S2,0.075,-1.947,1.182
C3,-0.814,-0.372,1.257
C4,-0.664,0.403,-0.002
N5,0.069,1.414,-0.233
O6,0.788,1.788,0.914
O7,-1.441,-0.109,-1.012
C8,-1.281,0.327,-2.293
F9,-2.096,-0.401,-3.036
F10,-0.043,0.155,-2.733
F11,-1.609,1.601,-2.443
H12,2.015,-0.756,1.981
H13,2.405,-2.206,1.031
H14,1.910,-0.720,0.203
H15,-0.469,0.221,2.098
H16,-1.863,-0.629,1.394
H17,1.258,2.563,0.603

1.420 eV higher:
atom,x (Å),y (Å),z (Å)
C1,1.813,-1.376,1.134
S2,0.020,-1.923,1.219
C3,-0.749,-0.333,1.260
C4,-0.624,0.326,0.040
N5,0.026,1.464,-0.261
O6,0.780,1.752,0.862
O7,-1.480,-0.107,-0.997
C8,-1.248,0.322,-2.341
F9,-2.022,-0.400,-3.061
F10,-0.048,0.177,-2.705
F11,-1.533,1.629,-2.349
H12,1.997,-0.771,2.017
H13,2.391,-2.130,1.012
H14,1.922,-0.702,0.199
H15,-0.448,0.283,2.131
H16,-1.869,-0.632,1.397
H17,1.201,2.523,0.565

**CS(=O)(=O)[C@H]1CC=CC(=O)C1**

0.150 eV higher:
atom,x (Å),y (Å),z (Å)
C1,0.268,-2.839,-0.477
S2,1.080,-1.537,0.396
O3,1.179,-1.928,1.773
O4,2.261,-1.178,-0.335
C5,-0.060,-0.162,0.319
C6,0.510,0.954,1.190
C7,-0.280,2.218,1.029
C8,-1.079,2.470,-0.016
C9,-1.204,1.525,-1.138
O10,-1.972,1.714,-2.059
C11,-0.287,0.316,-1.108
H12,-0.705,-3.023,-0.030
H13,0.858,-3.640,-0.359
H14,0.187,-2.585,-1.530
H15,-0.992,-0.528,0.758
H16,1.552,1.140,0.910
H17,0.519,0.646,2.234
H18,-0.179,2.958,1.813
H19,-1.650,3.385,-0.090
H20,0.672,0.610,-1.541
H21,-0.728,-0.446,-1.747

Relaxed:
atom,x (Å),y (Å),z (Å)
C1,0.268,-2.839,-0.477
S2,1.080,-1.537,0.396
O3,1.179,-1.928,1.773
O4,2.261,-1.178,-0.335
C5,-0.060,-0.162,0.319
C6,0.510,0.954,1.190
C7,-0.280,2.218,1.029
C8,-1.079,2.470,-0.016
C9,-1.204,1.525,-1.138
O10,-1.972,1.714,-2.059
C11,-0.287,0.316,-1.108
H12,-0.705,-3.023,-0.030
H13,0.908,-3.709,-0.349
H14,0.187,-2.585,-1.530
H15,-0.992,-0.528,0.758
H16,1.552,1.140,0.910
H17,0.519,0.646,2.234
H18,-0.179,2.958,1.813
H19,-1.650,3.385,-0.090
H20,0.672,0.610,-1.541
H21,-0.728,-0.446,-1.747

**O=C(O)CCCC(F)(F)F**

Relaxed:
atom,x (Å),y (Å),z (Å)
O1,-0.894,2.031,-0.639
C2,0.248,2.054,-0.265
O3,1.088,3.067,-0.557
C4,0.921,1.007,0.580
C5,0.057,-0.221,0.810
C6,-0.164,-1.017,-0.468
C7,-0.955,-2.271,-0.228
F8,-0.335,-3.098,0.628
F9,-2.164,-2.013,0.285
F10,-1.144,-2.955,-1.364
H11,0.580,3.699,-1.081
H12,1.173,1.484,1.528
H13,1.873,0.752,0.110
H14,-0.905,0.085,1.217
H15,0.543,-0.854,1.552
H16,-0.712,-0.426,-1.200
H17,0.785,-1.322,-0.909

5.244 eV higher:
atom,x (Å),y (Å),z (Å)
O1,-0.882,1.989,-0.729
C2,0.218,2.088,-0.226
O3,1.217,2.920,-0.690
C4,0.933,0.957,0.627
C5,0.129,-0.357,0.679
C6,-0.163,-0.967,-0.351
C7,-0.948,-2.457,-0.190
F8,-0.405,-3.207,0.635
F9,-2.135,-1.942,0.247
F10,-1.051,-2.901,-1.452
H11,0.536,3.647,-1.118
H12,1.088,1.529,1.508
H13,1.706,0.678,0.180
H14,-0.872,0.002,1.218
H15,0.604,-0.742,1.585
H16,-0.694,-0.408,-1.289
H17,0.867,-1.265,-0.806

**Oc1cc(Cl)ccn1**

Relaxed:
atom,x (Å),y (Å),z (Å)
O1,1.539,-0.998,-1.751
C2,0.737,-0.394,-0.854
C3,0.111,-1.196,0.102
C4,-0.706,-0.554,1.007
Cl5,-1.520,-1.469,2.220
C6,-0.880,0.827,0.950
C7,-0.203,1.507,-0.045
N8,0.598,0.917,-0.943
H9,1.875,-0.299,-2.324
H10,0.266,-2.264,0.119
H11,-1.515,1.340,1.653
H12,-0.302,2.581,-0.135

1.995 eV higher:
atom,x (Å),y (Å),z (Å)
O1,1.487,-0.873,-1.722
C2,0.618,-0.325,-0.858
C3,0.150,-1.109,0.118
C4,-0.693,-0.647,0.953
Cl5,-1.541,-1.410,2.303
C6,-0.786,0.774,0.956
C7,-0.166,1.603,-0.106
N8,0.572,0.982,-0.898
H9,1.822,-0.362,-2.381
H10,0.212,-2.201,0.143
H11,-1.532,1.419,1.534
H12,-0.204,2.668,-0.271